Calculated positions (nm), relaxed molecules. Atoms in no particular order

25
C8H14O3
O -0.1288 0.1574 0.0476
H 0.1267 0.3353 -0.2308
H 0.1936 0.2057 -0.3325
H 0.0067 -0.0354 -0.1825
H 0.1668 0.1777 -0.1591
H -0.1492 -0.1975 0.3066
H 0.0851 -0.1096 0.3467
O 0.0608 -0.2266 -0.0197
H -0.0641 -0.0017 0.1800
H -0.2202 -0.1916 0.1452
H 0.1797 -0.0431 0.2135
O -0.0006 0.1805 -0.2826
C 0.1061 -0.1188 0.2402
H -0.1929 0.1894 -0.2234
C -0.1272 -0.2057 0.2002
H 0.1494 -0.2170 0.2221
C 0.1282 0.2275 -0.2486
C -0.0940 0.2060 -0.1806
C -0.0233 -0.1005 0.1610
H 0.0754 -0.2286 -0.1147
C -0.0212 -0.0146 -0.0798
C 0.0040 -0.1085 0.0140
C -0.0826 0.1161 -0.0574
H -0.0886 0.3096 -0.1458
H -0.0901 -0.3061 0.1805

SMILES: COCC(=O)/C=C(/O)C(C)C


19
C7H9ClO2
H -0.1145 0.0910 -0.1673
O 0.1160 0.1880 0.1304
H -0.2002 -0.1380 -0.1359
C -0.0936 0.0480 -0.0693
C 0.0434 -0.0142 -0.0523
H 0.2559 -0.0316 -0.0418
C -0.0035 -0.1386 -0.0358
H 0.3306 0.2622 0.1222
C -0.2334 -0.1132 0.0745
H 0.2000 0.0939 -0.1501
O 0.3256 0.1962 0.0520
Cl -0.2634 -0.2864 0.1088
H -0.1830 -0.0722 0.1617
H 0.0430 -0.2346 -0.0184
C 0.1992 0.1492 0.0529
C 0.1794 0.0451 -0.0544
H -0.3308 -0.0665 0.0630
H -0.1220 0.1189 0.0085
C -0.1486 -0.0972 -0.0490

SMILES: O=C(O)CC1=C[C@@H](CCl)C1


14
C4H8O2
H -0.0315 -0.0402 -0.2248
H 0.0013 -0.2013 0.1212
C -0.0178 0.0517 -0.1676
C -0.0997 -0.0497 0.0523
H -0.1087 0.1110 -0.1800
O -0.0512 -0.1308 0.1599
H 0.1975 0.1176 -0.0183
H -0.1685 0.0210 0.0991
O 0.1547 0.0475 0.1670
H -0.1582 -0.1108 -0.0169
H 0.0880 -0.0104 0.2066
C 0.1211 0.0643 0.0366
H 0.0644 0.1075 -0.2120
C 0.0087 0.0226 -0.0229

SMILES: C/C(=C/O)CO